Calculated conformers (gas phase, atoms numbered as in the SMILES, hydrogens last, machine-learned potential, ±0.1 kcal/mol)

O=C(O)[C@H]1C[C@@H](S)C(=O)O1

| conformer | shape | energy above the lowest (kcal/mol) |
| --- | --- | --- |
| 1 | O1-C2-O3-H11 -177°; O1-C2-C4-C5 50°; C5-C6-S7-H16 165° | 0.00 |
| 2 | O1-C2-O3-H11 179°; O1-C2-C4-C5 65°; C5-C6-S7-H16 157° | 0.73 |
| 3 | O1-C2-O3-H11 1°; O1-C2-C4-C5 -99°; C5-C6-S7-H16 150° | 0.92 |
| 4 | O1-C2-O3-H11 1°; O1-C2-C4-C5 75°; C5-C6-S7-H16 69° | 1.56 |
| 5 | O1-C2-O3-H11 179°; O1-C2-C4-C5 66°; C5-C6-S7-H16 -62° | 1.96 |

O=C1O[C@H](C(F)(F)F)C[C@H]1Cc1ccccc1

| conformer | shape | energy above the lowest (kcal/mol) |
| --- | --- | --- |
| 1 | O3-C4-C5-F6 62°; C9-C10-C11-C12 52°; C10-C11-C12-C13 -97° | 0.00 |
| 2 | O3-C4-C5-F6 177°; C9-C10-C11-C12 52°; C10-C11-C12-C13 80° | 0.01 |
| 3 | O3-C4-C5-F6 57°; C9-C10-C11-C12 -63°; C10-C11-C12-C13 -73° | 0.61 |
| 4 | O3-C4-C5-F6 61°; C9-C10-C11-C12 -66°; C10-C11-C12-C13 107° | 1.77 |

O=C1O[C@H](C(F)(F)F)C[C@@H]1Cc1ccccc1

| conformer | shape | energy above the lowest (kcal/mol) |
| --- | --- | --- |
| 1 | O3-C4-C5-F6 -60°; C9-C10-C11-C12 -50°; C10-C11-C12-C13 96° | 0.00 |
| 2 | O3-C4-C5-F6 180°; C9-C10-C11-C12 -51°; C10-C11-C12-C13 99° | 0.00 |
| 3 | O3-C4-C5-F6 -58°; C9-C10-C11-C12 -47°; C10-C11-C12-C13 101° | 0.05 |
| 4 | O3-C4-C5-F6 180°; C9-C10-C11-C12 63°; C10-C11-C12-C13 -102° | 0.33 |
| 5 | O3-C4-C5-F6 -60°; C9-C10-C11-C12 155°; C10-C11-C12-C13 -93° | 2.24 |

O=C1O[C@H](C(F)(F)F)C[C@H]1O

| conformer | shape | energy above the lowest (kcal/mol) |
| --- | --- | --- |
| 1 | O3-C4-C5-F6 57°; C9-C10-O11-H16 156° | 0.00 |
| 2 | O3-C4-C5-F6 -60°; C9-C10-O11-H16 171° | 1.33 |